**Isomers (calculated, gas phase, 298.15 K)**

**C5H9NO (±0.014 eV)**

isomer,enthalpy above the lowest of these (eV)
C=C(C)CCN=O,2.812
CC/C=C/C=N/O,2.026
NC[C@@H]1C=C(O)C1,1.561
COC[C@@H](C)C#N,0.763
CC(C)(O)CC#N,0.000

**C17H25N3O2S (±0.014 eV)**

isomer,enthalpy above the lowest of these (eV)
CCO[C@@]12CCC[C@@]1(N)CCN[C@H]2Sc1ccc(C(N)=O)cc1,0.240
CCO[C@@]12CCC[C@@]1(N)CCN[C@@H]2Sc1ccc(C(N)=O)cc1,0.220
CCO[C@@]12CCC[C@]1(N)CCN[C@H]2Sc1ccc(C(N)=O)cc1,0.161
CCO[C@@]12CCC[C@]1(N)CCN[C@@H]2Sc1ccc(C(N)=O)cc1,0.000

**C9H10FNO3 (±0.01 eV)**

isomer,enthalpy above the lowest of these (eV)
CO/C(=N\O)c1c(C)ccc(O)c1F,0.144
CO/C(=N/O)c1c(C)ccc(O)c1F,0.000

**C5H9NO2 (±0.008 eV)**

isomer,enthalpy above the lowest of these (eV)
C[C@@H](O)[C@H](O)CC#N,0.010
C[C@@H](O)[C@@H](O)CC#N,0.000

**C6H7NO2S (±0.009 eV)**

isomer,enthalpy above the lowest of these (eV)
N#CCCC(=O)/C=C(/O)S,0.273
N#CCCC(=O)/C=C(\O)S,0.000

**C12H14N4OS (±0.03 eV)**

isomer,enthalpy above the lowest of these (eV)
c1cc2ncncc2c(CS[C@@H]2NCCCO2)n1,1.746
O=C(Nc1ccc2[nH]cnc2c1)N[C@@H]1CCSC1,0.000

**C7H10N2OS (±0.02 eV)**

isomer,enthalpy above the lowest of these (eV)
C#C[C@@H]1C[C@H](/C=N/O)SCN1,4.348
C=C[C@@H](C#N)N/C=C\[S@@](C)=O,3.076
CN(C)c1ccsc1/C=N\O,2.937
CSN1CC[C@@H](C#N)CC1=O,0.957
CS[C@@H]1CCc2[nH]c(O)nc21,0.862
CC(=O)Nc1ccc(CN)s1,0.595
CSc1ccc(NC(C)=O)[nH]1,0.386
CCc1nc(NC(C)=O)cs1,0.000

**C7H15O4P (±0.02 eV)**

isomer,enthalpy above the lowest of these (eV)
COC(=O)COCOCP(C)C,3.990
CC(=O)OCOCOCP(C)C,3.696
COCCOC(=O)OCP(C)C,3.654
CP(C)COCOCCC(=O)O,3.446
COC(=O)C[C@@](O)(OC)P(C)C,3.390
CP(C)C[C@@H](O)[C@@H](O)CC(=O)O,2.543
COP(=O)(C/C=C\CCO)OC,1.434
C[C@@H](CCC1CC1)OP(=O)(O)O,0.000